## Bracelet cut from magnesium oxide, Mg22O22, heated, 1.5 ps at each temperature, computed

temperature (K)	bonds left from before heating	pieces	outcome
300	100%	1	holds its shape
700	100%	1	bends but holds
1100	89%	1	bends but holds
1600	84%	1	rearranges
2200	79%	1	rearranges

Relaxed (Å):
Mg (-7.69, 0.47, 0.19); O (-6.92, 1.78, 1.30); Mg (-5.76, 3.05, 2.08); O (-5.67, -3.95, -0.84); Mg (-6.33, -2.48, -0.08); O (-6.53, -0.95, 0.90); Mg (-5.77, 0.38, 2.01); O (-4.59, 1.54, 2.88); Mg (-3.27, 2.65, 3.43); O (-3.86, -6.78, -2.10); Mg (-4.33, -4.92, -1.55); O (-2.33, 4.21, 3.45); Mg (-3.82, 5.33, 2.58); Mg (-1.99, -6.59, -2.40); O (-2.48, -4.75, -1.99); Mg (-1.20, 5.67, 3.12); O (-2.65, 6.79, 2.37); O (-0.17, -6.25, -2.54); Mg (-0.66, -4.38, -2.12); O (0.16, 6.82, 2.55); Mg (-1.28, 7.91, 1.81); Mg (1.62, -5.71, -2.44); O (1.14, -3.85, -2.03); Mg (1.60, 7.39, 1.43); O (0.21, 8.77, 1.01); Mg (2.65, -2.90, -1.62); O (3.59, -1.49, -0.99); O (3.74, 1.34, -2.31); Mg (3.15, 0.41, -0.79); O (4.24, 0.52, 0.78); Mg (4.57, 3.07, -1.90); O (4.00, 3.50, -0.05); Mg (4.08, 5.43, 0.02); O (3.15, 6.78, 0.75); Mg (5.20, -0.90, -0.06); Mg (5.53, 0.67, -2.53); O (6.55, -0.34, -1.25); Mg (5.08, 2.19, 0.92); O (6.36, 2.34, -2.25); Mg (7.08, 3.70, -0.97); O (6.88, 2.48, 0.55); O (5.43, 4.82, -1.24); Mg (7.53, 1.30, -0.85); O (8.86, 2.78, -1.26)

---

## Pyramid cut from silver, Ag34

Root-mean-square spreads of the atoms along three axes (Å): as cut 3.2 × 3.0 × 1.5, relaxed 2.6 × 2.3 × 1.9

Energy released: 6.8 eV, error not measured

As cut (Å):
Ag -4.04 -4.06 4.05
Ag -4.06 -2.04 2.04
Ag -4.08 -0.01 4.04
Ag -4.08 2.01 2.07
Ag -4.07 4.05 4.09
Ag -2.01 -4.03 2.06
Ag -2.03 -2.05 4.08
Ag -2.03 -0.00 2.02
Ag -2.07 0.01 6.08
Ag -2.02 2.04 4.03
Ag -2.05 4.04 2.04
Ag 0.01 -4.04 4.01
Ag 0.02 -2.03 2.05
Ag -0.02 -0.02 4.08
Ag 0.03 -0.01 8.12
Ag -0.01 2.02 1.98
Ag 0.02 2.02 6.07
Ag -0.02 4.04 4.03
Ag -0.02 6.06 2.03
Ag 2.02 -4.04 2.05
Ag 2.03 -2.06 4.03
Ag 2.03 -0.01 2.02
Ag 2.04 -0.03 6.10
Ag 2.04 2.08 4.07
Ag 2.02 4.05 2.06
Ag 4.01 -4.06 4.08
Ag 4.09 -2.03 2.03
Ag 4.04 0.02 4.06
Ag 4.04 2.02 2.03
Ag 4.05 4.01 4.08
Ag 4.06 6.10 2.04
Ag 6.09 -4.08 2.02
Ag 6.09 0.02 2.05
Ag 6.06 4.09 2.02

Relaxed (Å):
Ag -2.12 -3.90 4.43
Ag -2.73 -1.49 3.21
Ag -3.17 0.48 5.17
Ag -3.14 1.15 2.42
Ag -4.48 2.76 4.19
Ag -0.79 -3.15 2.10
Ag -1.20 -1.55 5.51
Ag -1.21 -0.46 1.14
Ag -0.77 0.89 6.64
Ag -1.85 2.98 5.02
Ag -2.61 3.90 2.51
Ag 0.56 -3.36 4.51
Ag 0.78 -2.08 0.07
Ag -0.75 0.70 3.76
Ag 1.93 1.05 7.49
Ag -0.84 2.25 1.16
Ag 0.90 2.63 5.40
Ag 0.11 3.95 3.20
Ag -0.68 4.98 0.82
Ag 2.14 -3.60 2.09
Ag 1.11 -1.16 2.69
Ag 1.26 0.64 0.32
Ag 1.44 -0.42 5.29
Ag 1.77 1.47 2.95
Ag 1.69 3.43 0.93
Ag 4.86 -2.77 2.41
Ag 3.29 -1.17 0.89
Ag 3.12 -2.56 4.48
Ag 3.81 1.57 1.12
Ag 3.48 1.75 5.28
Ag 2.91 3.83 3.50
Ag 4.00 -0.73 6.28
Ag 4.10 -0.23 3.41
Ag 5.26 2.30 3.30

---

## Snake cut from lithium fluoride, Li10F10, heated, 1.5 ps at each temperature

temperature (K): 300, 700, 1100, 1600, 2200
bonds left from before heating: 96%, 85%, 89%, 56%, 22%
pieces: 1, 1, 1, 1, 1
outcome: bends but holds, bends but holds, bends but holds, loses its order, loses its order

Relaxed (Å):
Li 5.81 -0.26 0.01
F 4.44 0.84 -0.03
Li 3.25 2.15 -0.06
F 2.00 3.35 -0.10
F 4.67 3.56 0.06
Li 3.23 4.50 0.00
F 7.11 1.05 0.12
Li 5.76 2.17 0.09
F 6.95 -1.62 -0.02
Li 8.27 -0.29 0.08
F 9.31 -3.71 -0.08
Li 7.74 -3.15 -0.08
Li 10.58 -2.54 -0.02
F 9.95 -0.76 0.08
Li 11.67 -0.34 0.07
F 13.20 0.52 0.06
Li 14.90 0.76 -0.00
F 12.30 -2.05 -0.02
Li 13.93 -1.39 -0.05
F 15.55 -0.78 -0.09

---

## Snowman cut from diamond, C35H38, heated, 1.5 ps at each temperature

temperature (K),bonds left from before heating,pieces,outcome
300,100%,1,holds its shape
700,100%,1,holds its shape
1100,100%,1,holds its shape
1600,100%,1,holds its shape
2200,100%,1,holds its shape

---

## Spiral cut from potassium bromide, K24Br24

Root-mean-square spreads of the atoms along three axes (Å): as cut 6.5 × 6.3 × 4.5, relaxed 5.1 × 3.9 × 2.2

Energy released: 24.1 eV, ±2%

As cut (Å):
Br -9.59 -3.22 3.23
K -9.57 -0.02 3.20
Br -9.62 3.22 3.21
K -9.64 6.39 3.17
Br -6.43 -6.39 3.17
K -6.40 -6.41 6.38
K -6.39 -3.18 3.22
Br -6.41 -3.20 6.36
K -6.43 3.22 3.20
Br -6.38 6.39 3.17
K -6.41 6.41 12.79
K -6.39 9.60 3.22
Br -6.39 9.62 12.77
Br -3.23 -6.37 6.42
K -3.21 9.59 -0.00
Br -3.20 9.59 3.20
Br -3.16 9.60 9.59
K -3.20 9.58 12.81
Br -0.04 -9.59 6.37
K -0.00 -6.42 6.41
Br 0.00 9.61 -0.01
K 0.07 9.59 3.21
K -0.01 9.60 9.62
Br -0.04 9.59 12.79
K 3.22 -9.64 6.41
Br 3.17 -6.37 6.37
K 3.18 9.56 0.01
Br 3.20 9.60 9.59
K 3.20 9.58 12.79
K 6.39 -6.41 6.43
Br 6.37 -6.42 9.58
Br 6.42 -3.20 6.40
K 6.43 -3.15 9.58
Br 6.38 3.20 -0.03
K 6.38 3.19 9.59
K 6.42 6.39 -0.00
Br 6.43 6.40 9.59
Br 6.39 9.60 -0.01
K 6.40 9.59 9.61
Br 9.60 -3.21 9.63
K 9.62 0.01 -3.20
Br 9.62 -0.02 -0.01
K 9.60 0.00 9.59
Br 9.60 3.21 -3.17
K 9.58 3.21 0.01
Br 9.63 3.24 9.60
Br 9.60 6.44 -0.03
K 9.59 6.40 9.60

Relaxed (Å):
Br (-9.16, 2.52, 6.33); K (-6.64, 2.27, 8.17); Br (-5.40, 4.78, 6.81); K (-6.99, 3.66, 4.22); Br (-7.42, 1.30, 2.07); K (-4.48, 0.62, 2.83); K (-8.75, 0.09, 4.54); Br (-5.79, 0.28, 5.77); K (-3.33, 2.48, 6.06); Br (-3.84, 3.67, 3.17); K (-3.56, -1.53, 7.06); K (-3.11, 6.22, 5.24); Br (-2.84, 0.97, 8.76); Br (-1.77, -0.18, 4.61); K (-0.78, 4.44, 2.65); Br (-1.51, 7.48, 2.95); Br (-0.58, 4.14, 5.88); K (-0.07, 1.20, 7.15); Br (-2.54, -4.37, 6.33); K (-0.73, -3.14, 4.12); Br (2.10, 4.98, 1.40); K (1.45, 8.11, 2.34); K (2.27, 5.27, 6.88); Br (2.94, 1.79, 7.80); K (0.14, -5.13, 7.66); Br (1.83, -4.59, 5.04); K (3.66, 6.48, -0.85); Br (3.89, 6.64, 9.25); K (5.06, 3.69, 9.62); K (4.01, -3.41, 6.89); Br (1.93, -3.13, 9.18); Br (6.04, -1.38, 8.07); K (3.45, -0.49, 9.95); Br (3.62, 7.49, 4.51); K (5.93, 1.32, 6.35); K (5.82, 8.53, 2.41); Br (5.29, 4.41, 6.32); Br (3.58, 9.30, 0.37); K (5.68, 7.50, 6.85); Br (5.24, 1.30, 11.74); K (8.79, 5.01, 2.12); Br (7.54, 2.61, 3.63); K (7.68, 0.11, 10.33); Br (6.36, 5.96, 0.58); K (4.84, 4.68, 3.17); Br (8.05, 2.56, 8.54); Br (8.01, 7.08, 4.43); K (8.41, 4.39, 6.10)

---

## Stool cut from gold, Au36

Root-mean-square spreads of the atoms along three axes (Å): as cut 3.7 × 3.3 × 2.9, relaxed 3.2 × 2.3 × 1.8

Energy released: 31.5 eV, error not measured

As cut (Å):
Au -4.05 -4.07 -8.04
Au -4.03 -4.06 -4.08
Au -4.07 -4.05 -0.01
Au -4.06 -2.01 -6.05
Au -4.07 -2.03 -2.02
Au -4.06 4.01 -8.05
Au -4.05 4.03 -4.02
Au -4.06 4.02 -0.02
Au -2.00 -4.06 -6.06
Au -2.03 -4.05 -2.03
Au -2.02 -2.01 -8.08
Au -2.01 -2.03 -4.03
Au -2.02 -2.01 0.02
Au -2.00 2.05 -0.00
Au -2.04 4.03 -6.06
Au -1.97 4.02 -1.99
Au -0.03 -4.04 -0.00
Au -0.02 0.01 -0.01
Au -0.01 4.06 -0.01
Au 1.96 -2.02 0.00
Au 1.99 2.01 -0.01
Au 4.06 -4.05 -8.09
Au 4.05 -4.03 -4.04
Au 4.03 -4.07 0.01
Au 4.06 -2.02 -6.08
Au 4.04 -2.01 -2.02
Au 4.05 -0.05 0.01
Au 4.06 2.03 -6.08
Au 4.03 1.99 -2.03
Au 4.04 4.04 -8.09
Au 4.05 4.08 -4.03
Au 4.05 4.03 -0.02
Au 6.05 -4.08 -6.03
Au 6.08 -4.02 -2.00
Au 6.07 4.09 -6.08
Au 6.05 4.06 -2.03

Relaxed (Å):
Au (-2.91, -3.44, -6.61); Au (-3.35, -3.35, -3.94); Au (-3.70, -3.33, -1.28); Au (-3.29, -1.05, -5.38); Au (-3.43, -0.94, -2.62); Au (-1.96, 0.90, -6.79); Au (-4.15, 1.56, -5.33); Au (-4.16, 1.69, -2.64); Au (-0.81, -3.57, -4.94); Au (-1.19, -3.75, -2.20); Au (-0.90, -1.59, -6.83); Au (-0.46, -1.22, -3.19); Au (-1.73, -1.62, -0.49); Au (-1.93, 1.02, -1.31); Au (0.40, 0.36, -5.44); Au (-1.87, 1.04, -4.04); Au (0.86, -2.47, -0.78); Au (0.34, 0.14, -0.23); Au (0.49, 1.37, -2.72); Au (2.91, -0.73, -0.43); Au (2.29, 1.90, -0.66); Au (1.49, -2.19, -5.70); Au (1.28, -3.48, -3.27); Au (3.33, -3.19, -1.50); Au (2.92, -0.21, -4.53); Au (4.76, -0.96, -2.57); Au (4.94, 1.01, -0.74); Au (2.10, 2.34, -4.76); Au (4.57, 1.58, -3.45); Au (1.56, 4.99, -4.83); Au (1.73, 3.83, -2.40); Au (4.26, 3.55, -1.39); Au (3.70, -2.80, -4.31); Au (5.71, -3.47, -2.63); Au (3.98, 4.23, -4.11); Au (6.33, 3.62, -3.12)